Calculated reaction thermochemistry (gas phase, 298.15 K, machine-learned potential, ±4 kJ/mol)

| reaction | type | heat of reaction (kJ/mol) |
| --- | --- | --- |
| ONc1ccccc1CSc1ccccc1 + chlorine (ClCl) ⇌ ONc1ccccc1CSc1cccc(Cl)c1 + hydrogen chloride (Cl) | chlorination of the aromatic ring | -122 |
| ONc1ccccc1CSc1ccccc1 + chlorine (ClCl) ⇌ ONc1ccccc1C(Cl)Sc1ccccc1 + hydrogen chloride (Cl) | chlorination of a saturated carbon | -112 |